**Computed bond lengths and angles of CS(=O)(=O)[C@@H]1C[C@H]2C[C@@H](C(=O)Oc3cc[nH]c3)[C@@]23CCCC[C@@H]13 (gas phase, atoms numbered as in the SMILES, hydrogens last)**

bond,length (Å)
C1-S2,1.769
S2=O3,1.437
S2=O4,1.436
S2-C5,1.779
C5-C6,1.576
C6-C7,1.518
C7-C8,1.548
C8-C9,1.560
C9-C10,1.496
C10=O11,1.203
C10-O12,1.351
O12-C13,1.380
C13:C14,1.416
C14:C15,1.372
C15:N16,1.365
N16:C17,1.373
C9-C18,1.573
C18-C19,1.536
C19-C20,1.528
C20-C21,1.523
C21-C22,1.525
C22-C23,1.524
C23-C5,1.587
C18-C7,1.517
C17:C13,1.375
C23-C18,1.526

angle,value (degrees)
C1-S2-O3,107.9
C1-S2-O4,107.5
C1-S2-C5,104.3
O3-S2-O4,119.4
O3-S2-C5,108.5
O4-S2-C5,108.2
S2-C5-C6,111.6
S2-C5-C23,107.8
C6-C5-C23,109.6
C5-C6-C7,98.5
C6-C7-C8,143.3
C6-C7-C18,104.7
C8-C7-C18,89.3
C7-C8-C9,84.5